**Electron affinities of radicals (computed, isolated molecules, 298.15 K, ±2 kJ/mol)**

| radical | anion | electron affinity (kJ/mol) |
| --- | --- | --- |
| [CH2]C(=O)CC=CC(O)[Si](C)(C)C | [CH2-]C(=O)CC=CC(O)[Si](C)(C)C | 244 |
| CC(=O)[CH]C=CC(O)[Si](C)(C)C | CC(=O)[CH-]C=CC(O)[Si](C)(C)C | 199 |
| CC(=O)CC=CC([O])[Si](C)(C)C | CC(=O)CC=CC([O-])[Si](C)(C)C | 208 |